## Electron affinities of radicals (computed, gas phase, 298.15 K, ±0.02 eV)

radical: anion; electron affinity (eV)
CO[CH]C(=O)C=CCS(C)(=O)=O: CO[CH-]C(=O)C=CCS(C)(=O)=O; 2.176
[CH2]S(=O)(=O)CC=CC(=O)COC: [CH2-]S(=O)(=O)CC=CC(=O)COC; 2.591
[NH]c1nc(C=O)n[nH]1: [NH-]c1nc(C=O)n[nH]1; 2.690
COCC(=O)C=C[CH]S(C)(=O)=O: COCC(=O)C=C[CH-]S(C)(=O)=O; 2.912
NC1=NC(C=O)=N[N]1: Nc1nc(C=O)n[n-]1; 3.286